Conformers, calculated (isolated molecules, atoms numbered as in the SMILES, hydrogens last, machine-learned potential, ±0.004 eV):

C#CC[Si](C)(C)[C@@H]1CC[C@@H](C(F)(F)F)C1:

| conformer | shape | ΔE (eV) |
| --- | --- | --- |
| 1 | C2-C3-Si4-C5 -173°; C3-Si4-C7-C8 -51°; C9-C10-C11-F12 -177° | 0.000 |
| 2 | C2-C3-Si4-C5 175°; C3-Si4-C7-C8 176°; C9-C10-C11-F12 -56° | 0.003 |
| 3 | C2-C3-Si4-C5 59°; C3-Si4-C7-C8 174°; C9-C10-C11-F12 63° | 0.011 |
| 4 | C2-C3-Si4-C5 -69°; C3-Si4-C7-C8 45°; C9-C10-C11-F12 179° | 0.016 |
| 5 | C2-C3-Si4-C5 -61°; C3-Si4-C7-C8 64°; C9-C10-C11-F12 -62° | 0.042 |

C#CC[Si](C)(C)[C@@H]1CC[C@@H](C)[C@H](C#N)C1:

| conformer | shape | ΔE (eV) |
| --- | --- | --- |
| 1 | C2-C3-Si4-C5 -63°; C3-Si4-C7-C8 42°; Si4 on C7 equatorial; C11 on C10 equatorial; C13 on C12 equatorial | 0.000 |
| 2 | C2-C3-Si4-C5 58°; C3-Si4-C7-C8 -176°; Si4 on C7 equatorial; C11 on C10 equatorial; C13 on C12 equatorial | 0.014 |
| 3 | C2-C3-Si4-C5 -45°; C3-Si4-C7-C8 -59°; Si4 on C7 equatorial; C11 on C10 equatorial; C13 on C12 equatorial | 0.025 |
| 4 | C2-C3-Si4-C5 -55°; C3-Si4-C7-C8 49° | 0.253 |
| 5 | C2-C3-Si4-C5 -65°; C3-Si4-C7-C8 174° | 0.255 |

C#CC[Si](C)(C)[C@@H]1CC[C@H](C)[C@H](C#N)C1:

| conformer | shape | ΔE (eV) |
| --- | --- | --- |
| 1 | C2-C3-Si4-C5 174°; C3-Si4-C7-C8 41°; Si4 on C7 equatorial; C11 on C10 axial; C13 on C12 equatorial | 0.000 |
| 2 | C2-C3-Si4-C5 174°; C3-Si4-C7-C8 180°; Si4 on C7 equatorial; C11 on C10 axial; C13 on C12 equatorial | 0.003 |
| 3 | C2-C3-Si4-C5 65°; C3-Si4-C7-C8 -55°; Si4 on C7 equatorial; C11 on C10 axial; C13 on C12 equatorial | 0.004 |
| 4 | C2-C3-Si4-C5 -58°; C3-Si4-C7-C8 -58°; Si4 on C7 equatorial; C11 on C10 axial; C13 on C12 equatorial | 0.029 |
| 5 | C2-C3-Si4-C5 -60°; C3-Si4-C7-C8 62°; Si4 on C7 equatorial; C11 on C10 axial; C13 on C12 equatorial | 0.033 |

C#CC[Si](C)(C)[C@@H]1CC[C@H](OC)C1:

| conformer | shape | ΔE (eV) |
| --- | --- | --- |
| 1 | C2-C3-Si4-C5 -33°; C3-Si4-C7-C8 70°; C9-C10-O11-C12 167° | 0.000 |
| 2 | C2-C3-Si4-C5 62°; C3-Si4-C7-C8 -53°; C9-C10-O11-C12 169° | 0.005 |
| 3 | C2-C3-Si4-C5 -61°; C3-Si4-C7-C8 63°; C9-C10-O11-C12 77° | 0.007 |
| 4 | C2-C3-Si4-C5 178°; C3-Si4-C7-C8 -179°; C9-C10-O11-C12 76° | 0.012 |
| 5 | C2-C3-Si4-C5 -61°; C3-Si4-C7-C8 -59°; C9-C10-O11-C12 77° | 0.027 |

C#CC[Si](C)(C)NNc1ncc(N)s1:

| conformer | shape | ΔE (eV) |
| --- | --- | --- |
| 1 | C2-C3-Si4-C5 68°; C3-Si4-N7-N8 -51°; Si4-N7-N8-C9 -134°; N7-N8-C9-N10 -163°; C11-C12-N13-H27 -6° | 0.000 |
| 2 | C2-C3-Si4-C5 -67°; C3-Si4-N7-N8 -61°; Si4-N7-N8-C9 124°; N7-N8-C9-N10 158°; C11-C12-N13-H27 -7° | 0.012 |
| 3 | C2-C3-Si4-C5 -64°; C3-Si4-N7-N8 -64°; Si4-N7-N8-C9 -122°; N7-N8-C9-N10 -157°; C11-C12-N13-H27 -117° | 0.018 |
| 4 | C2-C3-Si4-C5 42°; C3-Si4-N7-N8 -66°; Si4-N7-N8-C9 119°; N7-N8-C9-N10 157°; C11-C12-N13-H27 120° | 0.026 |
| 5 | C2-C3-Si4-C5 65°; C3-Si4-N7-N8 -179°; Si4-N7-N8-C9 89°; N7-N8-C9-N10 -153°; C11-C12-N13-H27 3° | 0.040 |

C#CC[Si](C)(C)c1cccc(Oc2[nH]ncc2C(C)=O)n1:

| conformer | shape | ΔE (eV) |
| --- | --- | --- |
| 1 | C2-C3-Si4-C5 -61°; C3-Si4-C7-C8 128°; C10-C11-O12-C13 -160°; C11-O12-C13-N14 -127°; C16-C17-C18-C19 3° | 0.000 |
| 2 | C2-C3-Si4-C5 -177°; C3-Si4-C7-C8 -2°; C10-C11-O12-C13 -178°; C11-O12-C13-N14 -3°; C16-C17-C18-C19 180°; hydrogen bond N14-H···N21 2.05 Å | 0.013 |
| 3 | C2-C3-Si4-C5 56°; C3-Si4-C7-C8 81°; C10-C11-O12-C13 179°; C11-O12-C13-N14 -2°; C16-C17-C18-C19 -179°; hydrogen bond N14-H···N21 2.04 Å | 0.014 |
| 4 | C2-C3-Si4-C5 -62°; C3-Si4-C7-C8 -121°; C10-C11-O12-C13 177°; C11-O12-C13-N14 5°; C16-C17-C18-C19 -1°; hydrogen bond N14-H···N21 2.05 Å | 0.033 |
| 5 | C2-C3-Si4-C5 61°; C3-Si4-C7-C8 5°; C10-C11-O12-C13 -180°; C11-O12-C13-N14 -1°; C16-C17-C18-C19 180°; hydrogen bond N14-H···N21 2.05 Å | 0.036 |